Conformers (calculated, gas phase, atoms numbered as in the SMILES, hydrogens last, ±0.4 kJ/mol):

C(=N/[C@@H]1CCCCN1)/Oc1nncnc1CC1CCCCC1

conformer: shape | energy above the lowest (kJ/mol)
- 1: C1-N2-C3-C4 -79°; N2-C1-O9-C10 -178°; C1-O9-C10-N11 -2°; N14-C15-C16-C17 105°; C15-C16-C17-C18 169°; N2 on C3 equatorial; C16 on C17 equatorial | 0.00
- 2: C1-N2-C3-C4 -161°; N2-C1-O9-C10 -173°; C1-O9-C10-N11 15°; N14-C15-C16-C17 78°; C15-C16-C17-C18 62°; N2 on C3 equatorial; C16 on C17 equatorial | 2.79
- 3: C1-N2-C3-C4 -162°; N2-C1-O9-C10 -166°; C1-O9-C10-N11 20°; N14-C15-C16-C17 84°; C15-C16-C17-C18 -177°; N2 on C3 equatorial; C16 on C17 equatorial | 2.91
- 4: C1-N2-C3-C4 -80°; N2-C1-O9-C10 -171°; C1-O9-C10-N11 11°; N14-C15-C16-C17 20°; C15-C16-C17-C18 68°; N2 on C3 equatorial; C16 on C17 equatorial | 5.91
- 5: C1-N2-C3-C4 171°; N2-C1-O9-C10 36°; C1-O9-C10-N11 39°; N14-C15-C16-C17 -14°; C15-C16-C17-C18 -70°; N2 on C3 equatorial; C16 on C17 equatorial | 11.32

C(=N\[C@@H]1CCCCN1)/Oc1nncnc1CC1CCCCC1

- 1: C1-N2-C3-C4 -114°; N2-C1-O9-C10 -164°; C1-O9-C10-N11 14°; N14-C15-C16-C17 106°; C15-C16-C17-C18 176° | 0.00
- 2: C1-N2-C3-C4 126°; N2-C1-O9-C10 13°; C1-O9-C10-N11 74°; N14-C15-C16-C17 -103°; C15-C16-C17-C18 57° | 2.16
- 3: C1-N2-C3-C4 -120°; N2-C1-O9-C10 176°; C1-O9-C10-N11 -14°; N14-C15-C16-C17 80°; C15-C16-C17-C18 64° | 4.39
- 4: C1-N2-C3-C4 111°; N2-C1-O9-C10 -10°; C1-O9-C10-N11 -80°; N14-C15-C16-C17 101°; C15-C16-C17-C18 -178° | 4.86
- 5: C1-N2-C3-C4 -129°; N2-C1-O9-C10 5°; C1-O9-C10-N11 94°; N14-C15-C16-C17 86°; C15-C16-C17-C18 61° | 9.69

CC(=O)NN1CCO[C@@H](Cc2ccccc2)C1

- 1: C1-C2-N4-N5 6°; C2-N4-N5-C6 114°; O8-C9-C10-C11 68°; C9-C10-C11-C12 102°; N4 on N5 equatorial; C10 on C9 equatorial | 0.00
- 2: C1-C2-N4-N5 -13°; C2-N4-N5-C6 132°; O8-C9-C10-C11 -65°; C9-C10-C11-C12 84°; N4 on N5 equatorial; C10 on C9 equatorial | 0.10
- 3: C1-C2-N4-N5 -174°; C2-N4-N5-C6 84°; O8-C9-C10-C11 68°; C9-C10-C11-C12 103°; N4 on N5 equatorial; C10 on C9 equatorial | 8.35
- 4: C1-C2-N4-N5 -10°; C2-N4-N5-C6 -106°; O8-C9-C10-C11 -67°; C9-C10-C11-C12 -93°; N4 on N5 axial; C10 on C9 equatorial | 11.55
- 5: C1-C2-N4-N5 4°; C2-N4-N5-C6 -122°; O8-C9-C10-C11 71°; C9-C10-C11-C12 107°; N4 on N5 axial; C10 on C9 equatorial | 11.90

COc1ccc(CC(=O)OP(=O)(O)O)cc1

- 1: C1-O2-C3-C4 179°; C5-C6-C7-C8 -85°; C6-C7-C8-O9 101°; C7-C8-O10-P11 -175°; C8-O10-P11-O12 82°; hydrogen bond O14-H···O9 1.98 Å | 0.00
- 2: C1-O2-C3-C4 -1°; C5-C6-C7-C8 -92°; C6-C7-C8-O9 105°; C7-C8-O10-P11 -172°; C8-O10-P11-O12 82°; hydrogen bond O14-H···O9 1.96 Å | 0.03
- 3: C1-O2-C3-C4 -179°; C5-C6-C7-C8 96°; C6-C7-C8-O9 109°; C7-C8-O10-P11 -174°; C8-O10-P11-O12 85°; hydrogen bond O13-H···O9 1.95 Å | 0.21
- 4: C1-O2-C3-C4 179°; C5-C6-C7-C8 -88°; C6-C7-C8-O9 -3°; C7-C8-O10-P11 171°; C8-O10-P11-O12 168°; hydrogen bond O13-H···O9 1.87 Å | 1.23
- 5: C1-O2-C3-C4 -179°; C5-C6-C7-C8 94°; C6-C7-C8-O9 1°; C7-C8-O10-P11 169°; C8-O10-P11-O12 -80°; hydrogen bond O14-H···O9 1.98 Å | 1.51

COC[C@@H](O)CC(C)(C)C

- 1: C1-O2-C3-C4 -175°; O2-C3-C4-O5 55°; C3-C4-O5-H17 -45°; C3-C4-C6-C7 166°; C4-C6-C7-C8 63°; hydrogen bond O5-H···O2 2.19 Å | 0.00
- 2: C1-O2-C3-C4 -176°; O2-C3-C4-O5 59°; C3-C4-O5-H17 -48°; C3-C4-C6-C7 101°; C4-C6-C7-C8 -56°; hydrogen bond O5-H···O2 2.26 Å | 3.80
- 3: C1-O2-C3-C4 79°; O2-C3-C4-O5 50°; C3-C4-O5-H17 -36°; C3-C4-C6-C7 169°; C4-C6-C7-C8 -57°; hydrogen bond O5-H···O2 2.17 Å | 4.33
- 4: C1-O2-C3-C4 175°; O2-C3-C4-O5 -61°; C3-C4-O5-H17 50°; C3-C4-C6-C7 164°; C4-C6-C7-C8 61° | 4.95
- 5: C1-O2-C3-C4 -178°; O2-C3-C4-O5 53°; C3-C4-O5-H17 -45°; C3-C4-C6-C7 65°; C4-C6-C7-C8 43°; hydrogen bond O5-H···O2 2.14 Å | 7.38

N[C@@H]([SiH3])COC(F)(F)F

- 1: H10-N1-C2-Si3 62°; N1-C2-C4-O5 64°; C2-C4-O5-C6 -177°; C4-O5-C6-F7 60° | 0.00
- 2: H10-N1-C2-Si3 -68°; N1-C2-C4-O5 -68°; C2-C4-O5-C6 -179°; C4-O5-C6-F7 61° | 1.39
- 3: H10-N1-C2-Si3 178°; N1-C2-C4-O5 56°; C2-C4-O5-C6 105°; C4-O5-C6-F7 64° | 4.49
- 4: H10-N1-C2-Si3 175°; N1-C2-C4-O5 52°; C2-C4-O5-C6 68°; C4-O5-C6-F7 163° | 6.17
- 5: H10-N1-C2-Si3 -64°; N1-C2-C4-O5 174°; C2-C4-O5-C6 175°; C4-O5-C6-F7 -62° | 8.00